Calculated effects of one substituent (gas phase, 298.15 K, from a machine-learned potential, ±2 kJ/mol)

**Bond dissociation enthalpy**

| substituent | molecule | product | bond dissociation enthalpy (kJ/mol) |
| --- | --- | --- | --- |
| vinyl | C=CCC(=N)c1ccc(C)cc1 | C=C[CH]C(=N)c1ccc(C)cc1 + [H] | 341.5 |
| ethynyl | C#CCC(=N)c1ccc(C)cc1 | C#C[CH]C(=N)c1ccc(C)cc1 + [H] | 351.5 |
| dimethylphosphino | Cc1ccc(C(=N)CP(C)C)cc1 | Cc1ccc(C(=N)[CH]P(C)C)cc1 + [H] | 367.7 |
| ethyl | CCCC(=N)c1ccc(C)cc1 | CC[CH]C(=N)c1ccc(C)cc1 + [H] | 378.5 |
| H | CC(=N)c1ccc(C)cc1 | [CH2]C(=N)c1ccc(C)cc1 + [H] | 391.2 |

**Deprotonation enthalpy**

| substituent | molecule | product | deprotonation enthalpy (kJ/mol) |
| --- | --- | --- | --- |
| methoxy | CCCOC(=O)C(N)OC | CCCOC(=O)C([NH-])OC | 1579.2 |
| methoxycarbonyl | CCCOC(=O)C(N)C(=O)OC | CCCOC(=O)C([NH-])C(=O)OC | 1587.9 |
| ethynyl | C#CC(N)C(=O)OCCC | C#CC([NH-])C(=O)OCCC | 1597.2 |
| benzyl | CCCOC(=O)C(N)Cc1ccccc1 | CCCOC(=O)C([NH-])Cc1ccccc1 | 1605.6 |
| H | CCCOC(=O)CN | CCCOC(=O)C[NH-] | 1626.9 |

**Hydrolysis of the C(=O)-N bond with O**

| substituent | molecule | product | reaction enthalpy (kJ/mol) |
| --- | --- | --- | --- |
| methyl | CNC(=O)C(C)N | CC(N)C(=O)O + CN | 35.6 |
| methoxymethyl | CNC(=O)C(N)COC | CN + COCC(N)C(=O)O | 36.3 |
| 4-aminophenyl | CNC(=O)C(N)c1ccc(N)cc1 | CN + Nc1ccc(C(N)C(=O)O)cc1 | 37.8 |
| fluoro | CNC(=O)C(N)F | CN + NC(F)C(=O)O | 38.0 |
| hydroxy | CNC(=O)C(N)O | CN + NC(O)C(=O)O | 45.5 |